Computed forces (±0.2 kcal/mol/Å), one bond to hydrogen stretched or pressed. Atoms in the order of the SMILES, hydrogens last

molecule                                 bond      relaxed length (Å)  length (Å)  force on H, away from its neighbour (kcal/mol/Å)  energy above the relaxed shape (kcal/mol)
O=C1NC(=O)[C@@H](Cc2ccccc2)[C@H]1[SiH3]  Si15–H28  1.470               1.764       -68.2                                             12.4
OCc1cccc(/C=C/C2CC2)c1                   C4–H17    1.082               0.951       155.4                                             8.9
O=C(O)[C@H]1CC[C@H]1[C@H]1CO1            C9–H20    1.082               0.995       88.9                                              3.5
C[S@](=O)CSCO                            C6–H14    1.094               1.420       -95.4                                             21.5
CC#C/C=C/C=C\C1CCC1                      C11–H25   1.088               1.196       -60.6                                             3.6
C=C[C@H](S/C=C/O)N(C)C                   C1–H11    1.082               1.407       -109.1                                            23.9